# Electron affinities of radicals (computed, isolated molecules, 298.15 K, from a machine-learned potential, ±1.9 kJ/mol)

| radical | anion | electron affinity (kJ/mol) |
| --- | --- | --- |
| [O]Cc1cc(F)no1 | [O-]Cc1cc(F)no1 | 260 |